**Computed heats of reaction (isolated molecules, 298.15 K, ±0.6 to 1.1 kcal/mol)**

| reaction | heat of reaction (kcal/mol) |
| --- | --- |
| COC1NCCC(OC(F)(F)F)C1[N+](=O)[O-] + ClCl → O=[N+]([O-])C1C(OC(F)(F)F)CCNC1OCCl + Cl | -30.7 |
| COC1NCCC(OC(F)(F)F)C1[N+](=O)[O-] + ClCl → COC1(Cl)NCCC(OC(F)(F)F)C1[N+](=O)[O-] + Cl | -30.3 |
| COC1NCCN1 + ClCl → COC1NCC(Cl)N1 + Cl | -33.2 |
| COC1NCCN1 + ClCl → ClCOC1NCCN1 + Cl | -33.6 |
| COC1NCSC(Cl)(OC(=O)c2nnc(C(=O)O)o2)C1F + C → COC1NCSC(Cl)(OC=O)C1F + Cc1nnc(C(=O)O)o1 | -3.0 |
| COC1NCSC(Cl)(OC(=O)c2nnc(C(=O)O)o2)C1F + OO → COC1NCS(=O)C(Cl)(OC(=O)c2nnc(C(=O)O)o2)C1F + O | -46.6 |
| COC1NCSCC1N + OO → COC1NCS(=O)CC1N + O | -52.4 |
| COC1NCSCC1N + ClCl → COC1NCSC(Cl)C1N + Cl | -28.5 |
| COC1OC(Cl)CC1C + ClCl → COC1OC(Cl)CC1(C)Cl + Cl | -30.5 |
| COC1OC(Cl)CC1C + O → COC1OC(O)CC1C + Cl | 0.1 |
| COC1OCCC1NO + ClCl → COC1OC(Cl)CC1NO + Cl | -32.8 |
| COC1OCCC1NO + ClCl → COC1OCCC1(Cl)NO + Cl | -30.8 |
| COC1OCCO1 + ClCl → COC1(Cl)OCCO1 + Cl | -32.5 |
| COC1OCCO1 + ClCl → COC1OCC(Cl)O1 + Cl | -32.7 |
| COC1OCCOC(N(C)c2cccs2)C1N + O[N+](=O)[O-] → COC1OCCOC(N(C)c2ccc([N+](=O)[O-])s2)C1N + O | -28.6 |
| COC1OCCOC(N(C)c2cccs2)C1N + ClCl → COC1OCCOC(N(C)c2cc(Cl)cs2)C1N + Cl | -27.0 |
| COC1OCOCC1F + ClCl → FC1COCOC1OCCl + Cl | -29.9 |
| COC1ON(C(C)C)C(F)C1Br + ClCl → COC1ON(C(C)C)C(F)C1(Cl)Br + Cl | -21.6 |
| COC1ON(C(C)C)C(F)C1Br + N → COC1ON(C(C)C)C(F)C1N + Br | 2.1 |
| COC1SC2CCNC2c2n[nH]nc21 + ClCl → COC1(Cl)SC2CCNC2c2n[nH]nc21 + Cl | -27.8 |
| COC1SC2CCNC2c2n[nH]nc21 + ClCl → COC1SC2C(Cl)CNC2c2n[nH]nc21 + Cl | -27.2 |